# Calculated reaction enthalpies from bond strengths (isolated molecules, 298.15 K, bond dissociation enthalpies in kcal/mol, ±0.5 kcal/mol)

NC(=O)COCC(N)=O + C -> CC(N)=O + COCC(N)=O
Broken: C-C in NC(=O)COCC(N)=O 84.0, C-H in C 104.7
Formed: C-C in CC(N)=O 87.7, C-H in COCC(N)=O 97.1
ΔH = 188.7 - 184.8 = 3.9 kcal/mol